Calculated geometry (gas phase, Å, at the energy minimum)

**CC(C)CCN(C)C, C7H17N**

Rotational constants (GHz): 3.482, 1.091, 0.985

25
CC(C)CCN(C)C C7H17N
H 3.121 -0.224 -1.471
C -0.862 0.455 2.119
H -0.564 0.405 -2.085
H 1.385 -0.730 0.984
H 0.839 -0.467 -2.719
H 2.943 1.530 -1.477
H -0.741 -1.913 0.918
C 0.865 -0.789 0.025
H -1.094 -1.299 -0.695
H 1.275 -1.665 -0.487
C -2.754 -0.158 0.819
C 0.522 0.420 -2.166
C 1.183 0.460 -0.794
H -0.967 -0.385 2.826
H -3.109 -0.361 -0.190
H -3.286 0.711 1.204
H -3.002 -1.024 1.453
H 0.799 1.296 -2.753
H 3.174 0.671 0.047
H 0.785 1.324 -0.256
C -0.619 -1.039 0.253
C 2.692 0.622 -0.930
N -1.329 0.113 0.789
H 0.184 0.750 2.091
H -1.440 1.296 2.498

**CC(C)CC[N+](=O)[O-], C5H11NO2**

Rotational constants (GHz): 3.407, 1.262, 1.143

19
CC(C)CC[N+](=O)[O-] C5H11NO2
H -0.084 -0.180 -1.340
H -1.470 0.911 1.324
H -0.839 -2.389 -0.461
C -0.720 -1.527 0.194
H 2.037 -1.668 0.267
C -0.686 1.473 0.831
H 0.937 0.287 1.490
O -0.612 2.762 -1.096
H -1.702 -1.069 0.311
C 1.621 -1.266 -0.659
C 0.301 -0.556 -0.387
H -0.389 -1.892 1.168
C 0.548 0.640 0.531
H 1.306 1.290 0.093
H 2.355 -0.586 -1.091
H 1.481 -2.096 -1.351
N -1.278 1.969 -0.448
H -0.434 2.361 1.403
O -2.371 1.533 -0.778

**CCB(O)O, C2H7BO2**

Rotational constants (GHz): 8.842, 3.488, 2.580

12
CCB(O)O C2H7BO2
O -0.369 -1.790 0.129
B 0.198 -0.734 0.790
H 0.621 -1.898 2.275
C 0.270 0.727 0.208
H -0.254 1.938 -1.529
H -0.213 1.398 0.923
H -0.717 -1.547 -0.730
H 0.160 0.281 -1.920
C -0.339 0.910 -1.181
O 0.725 -0.978 2.022
H 1.319 1.035 0.202
H -1.400 0.657 -1.188

**CCC#N, C3H5N**

Rotational constants (GHz): 27.874, 4.739, 4.263

9
CCC#N C3H5N
C 0.365 -0.065 0.512
H 0.294 -0.922 1.181
C -0.501 0.991 1.037
N -1.196 1.827 1.432
H 0.063 0.397 -1.581
H -1.042 -0.822 -0.950
C -0.018 -0.457 -0.913
H 0.643 -1.242 -1.271
H 1.393 0.292 0.553

**propionic acid (CCC(=O)O), C3H6O2**

Rotational constants (GHz): 10.245, 3.857, 2.901

11
CCC(=O)O C3H6O2
H 1.110 -0.382 0.954
H 1.260 -0.315 -0.779
O -1.254 1.334 -0.072
O 0.855 2.049 0.167
H -1.079 -1.265 -1.013
H -0.020 -2.360 -0.119
H -1.201 -1.363 0.735
H 0.379 2.889 0.158
C 0.533 -0.286 0.034
C -0.082 1.085 0.033
C -0.503 -1.386 -0.099

**ethylcyclobutane (CCC1CCC1), C6H12**

Rotational constants (GHz): 8.024, 2.228, 1.914

18
CCC1CCC1 C6H12
C -2.064 -0.373 -0.541
H -2.825 -1.090 -0.243
H -1.539 0.126 1.522
C -0.114 0.422 -0.099
C 1.106 0.364 0.793
C -1.513 0.588 0.535
H -0.299 -1.132 -1.755
H 2.561 0.776 -0.754
H 1.229 1.320 1.309
C -0.623 -0.888 -0.745
H 2.271 -0.939 -0.483
H 0.935 -0.389 1.567
H -1.933 1.590 0.599
H 3.243 -0.019 0.663
H -0.415 -1.735 -0.089
C 2.370 0.027 0.014
H 0.026 1.179 -0.877
H -2.414 0.174 -1.415